**Isomers, calculated (gas phase, 298.15 K, from a machine-learned potential, ±1.1 kJ/mol)**

C7H12ClF

| isomer | ΔH relative to the lowest isomer listed (kJ/mol) |
| --- | --- |
| FC[C@@H]1CC[C@H](Cl)CC1 | 0.3 |
| FC[C@@H]1CC[C@@H](Cl)CC1 | 0.0 |

C11H13N3O4S2

| isomer | ΔH relative to the lowest isomer listed (kJ/mol) |
| --- | --- |
| O=C(Oc1nnon1)[C@H]1CC[C@@H]2SCS[C@]23CCO[C@@H]13 | 119.6 |
| O=C(Oc1nnon1)[C@H]1CC[C@H]2SCS[C@@]23CCO[C@H]13 | 117.8 |
| O=C(Oc1nnon1)[C@H]1CC[C@H]2SCS[C@]23CCO[C@@H]13 | 48.3 |
| O=C(Oc1nnon1)[C@H]1CC[C@H]2SCS[C@]23CCO[C@H]13 | 0.0 |

C10H18N2

| isomer | ΔH relative to the lowest isomer listed (kJ/mol) |
| --- | --- |
| C1C[C@H]2CC[C@@]23CCN[C@@H]3CN1 | 112.2 |
| C1C[C@H]2CC[C@]23CCN[C@H]3CN1 | 24.8 |
| C1C[C@H]2CC[C@@]23CCN[C@H]3CN1 | 3.4 |
| C1C[C@H]2CC[C@]23CCN[C@@H]3CN1 | 0.0 |

C12H19ClFNO4

| isomer | ΔH relative to the lowest isomer listed (kJ/mol) |
| --- | --- |
| CCCN(C)[C@]1(F)CC[C@](C(=O)O)(C(=O)OC)[C@H]1Cl | 10.0 |
| CCCN(C)[C@]1(F)CC[C@@](C(=O)O)(C(=O)OC)[C@H]1Cl | 6.3 |
| CCCN(C)[C@]1(F)CC[C@@](C(=O)O)(C(=O)OC)[C@@H]1Cl | 2.6 |
| CCCN(C)[C@]1(F)CC[C@](C(=O)O)(C(=O)OC)[C@@H]1Cl | 0.0 |